**Interaction energies of FC[C@@H]1C=N1 and chloroform, ClC(Cl)Cl, C···Cl, calculated (isolated molecules, molecules kept rigid in the shapes that they have in contact, zero with the same shapes far apart, machine-learned potential, ±0.004 eV)**

distance (Å): interaction energy (eV)
3.16: -0.084
3.36: -0.183
3.56: -0.205
3.76: -0.193
3.96: -0.168
4.26: -0.128
4.56: -0.095
5.06: -0.057
5.56: -0.035
6.56: -0.015
7.56: -0.007
9.56: -0.002